## Calculated bonds broken and formed (gas phase, 298.15 K, bond dissociation enthalpies in kcal/mol, ±0.5 kcal/mol)

O=C(NCC1CC1)OCBr + hydrogen bromide (Br) -> BrCBr + O=C(O)NCC1CC1
Broken: C-O in O=C(NCC1CC1)OCBr 87.5, Br-H in hydrogen bromide (Br) 87.2
Formed: C-Br in BrCBr 65.5, O-H in O=C(O)NCC1CC1 109.9
ΔH = 174.7 - 175.4 = -0.7 kcal/mol